Conformers, computed (gas phase, atoms numbered as in the SMILES, hydrogens last, machine-learned potential, ±0.004 eV)

**NN[C@H]1[C@@H](C(F)F)CC[C@]1(O)SCC1CC1**

conformer,shape,ΔE (eV)
1,H17-N1-N2-C3 34°; N1-N2-C3-C4 66°; C3-C4-C5-F6 -70°; C9-C10-O11-H27 156°; C9-C10-S12-C13 65°,0.000
2,H17-N1-N2-C3 34°; N1-N2-C3-C4 63°; C3-C4-C5-F6 -70°; C9-C10-O11-H27 151°; C9-C10-S12-C13 70°,0.013
3,H17-N1-N2-C3 90°; N1-N2-C3-C4 90°; C3-C4-C5-F6 -61°; C9-C10-O11-H27 108°; C9-C10-S12-C13 173°,0.071
4,H17-N1-N2-C3 90°; N1-N2-C3-C4 88°; C3-C4-C5-F6 -179°; C9-C10-O11-H27 87°; C9-C10-S12-C13 75°,0.088
5,H17-N1-N2-C3 99°; N1-N2-C3-C4 83°; C3-C4-C5-F6 -169°; C9-C10-O11-H27 -59°; C9-C10-S12-C13 166°,0.120

**O=C(COc1ccccc1)OC(=O)CC(F)(F)F**

conformer,shape,ΔE (eV)
1,O1-C2-C3-O4 151°; C2-C3-O4-C5 179°; C3-O4-C5-C6 -1°; O1-C2-O11-C12 134°; C2-O11-C12-O13 -15°,0.000
2,O1-C2-C3-O4 -167°; C2-C3-O4-C5 67°; C3-O4-C5-C6 -178°; O1-C2-O11-C12 43°; C2-O11-C12-O13 12°,0.028
3,O1-C2-C3-O4 -150°; C2-C3-O4-C5 -166°; C3-O4-C5-C6 -99°; O1-C2-O11-C12 -140°; C2-O11-C12-O13 28°,0.030
4,O1-C2-C3-O4 -152°; C2-C3-O4-C5 -171°; C3-O4-C5-C6 -4°; O1-C2-O11-C12 -135°; C2-O11-C12-O13 18°,0.044